Enthalpies of isomers, calculated (isolated molecules, 298.15 K, machine-learned potential, ±0.2 kcal/mol):

C6H6N2O

| isomer | enthalpy above the lowest of these (kcal/mol) |
| --- | --- |
| C=C(C#N)/C=C/C(N)=O | 0.0 |
| C=C(C#N)/C=C\C(N)=O | 7.2 |

C9H8N6O

| isomer | enthalpy above the lowest of these (kcal/mol) |
| --- | --- |
| O/N=C\[C@H](c1cnnnc1)c1cccnn1 | 0.0 |
| O/N=C/[C@H](c1cnnnc1)c1cccnn1 | 0.7 |